## Isomers, computed (isolated molecules, 298.15 K)

### C8H7FS (±0.8 kJ/mol)

{"isomer": "F/C=C/C=C\\c1cccs1", "relative_enthalpy_kj_per_mol": 13}
{"isomer": "F/C=C\\C=C/c1cccs1", "relative_enthalpy_kj_per_mol": 9}
{"isomer": "F/C=C/C=C/c1cccs1", "relative_enthalpy_kj_per_mol": 2}
{"isomer": "F/C=C\\C=C\\c1cccs1", "relative_enthalpy_kj_per_mol": 0}

### C11H18O4 (±1 kJ/mol)

{"isomer": "CC(=O)[C@@]1(CO)C[C@@H]2[C@H](C1)[C@]2(O)CCO", "relative_enthalpy_kj_per_mol": 19}
{"isomer": "CC(=O)[C@@]1(CO)C[C@@H]2[C@H](C1)[C@@]2(O)CCO", "relative_enthalpy_kj_per_mol": 0}

### C7H7F3O3 (±1 kJ/mol)

{"isomer": "C=C(C=O)CO/C=C\\OC(F)(F)F", "relative_enthalpy_kj_per_mol": 2}
{"isomer": "C=C(C=O)CO/C=C/OC(F)(F)F", "relative_enthalpy_kj_per_mol": 0}

### C10H10N2O4 (±1.1 kJ/mol)

{"isomer": "O=C(O)C[C@@H]1N[C@H]1c1ccc([N+](=O)[O-])cc1", "relative_enthalpy_kj_per_mol": 5}
{"isomer": "O=C(O)C[C@@H]1N[C@@H]1c1ccc([N+](=O)[O-])cc1", "relative_enthalpy_kj_per_mol": 0}

### C6H11NO2S (±0.8 kJ/mol)

{"isomer": "C=C(/C=C\\CN)S(C)(=O)=O", "relative_enthalpy_kj_per_mol": 7}
{"isomer": "C=C(/C=C/CN)S(C)(=O)=O", "relative_enthalpy_kj_per_mol": 0}

### C13H16N2O (±3 kJ/mol)

{"isomer": "C#CCC/N=C(\\Cc1ccc(N)cc1)OC", "relative_enthalpy_kj_per_mol": 156}
{"isomer": "CC#CC/N=C(\\Cc1ccc(N)cc1)OC", "relative_enthalpy_kj_per_mol": 154}
{"isomer": "CN(C)[C@@H](CC=O)Cc1ccc(C#N)cc1", "relative_enthalpy_kj_per_mol": 43}
{"isomer": "CN(C)C[C@@H](CC=O)c1ccc(C#N)cc1", "relative_enthalpy_kj_per_mol": 41}
{"isomer": "NC[C@@H](Cc1ccco1)c1ccc(N)cc1", "relative_enthalpy_kj_per_mol": 0}

### C10H10O2 (±0.9 kJ/mol)

{"isomer": "c1ccc([C@@H]2O[C@@H]2[C@@H]2CO2)cc1", "relative_enthalpy_kj_per_mol": 6}
{"isomer": "c1ccc([C@@H]2O[C@@H]2[C@H]2CO2)cc1", "relative_enthalpy_kj_per_mol": 5}
{"isomer": "c1ccc([C@@H]2O[C@H]2[C@@H]2CO2)cc1", "relative_enthalpy_kj_per_mol": 2}
{"isomer": "c1ccc([C@@H]2O[C@H]2[C@H]2CO2)cc1", "relative_enthalpy_kj_per_mol": 0}

### C4H2F3NOS (±1.9 kJ/mol)

{"isomer": "FC(F)(F)c1cc(S)no1", "relative_enthalpy_kj_per_mol": 145}
{"isomer": "N#CCC(=S)OC(F)(F)F", "relative_enthalpy_kj_per_mol": 65}
{"isomer": "Oc1csc(C(F)(F)F)n1", "relative_enthalpy_kj_per_mol": 0}